## Calculated conformers of CC(=O)/C=C/c1ccc(Cl)cc1 (isolated molecules, atoms numbered as in the SMILES, hydrogens last, ±0.1 kcal/mol)

conformer: shape | relative energy (kcal/mol)
1: C1-C2-C4-C5 0°; C4-C5-C6-C7 180° | 0.00
2: C1-C2-C4-C5 177°; C4-C5-C6-C7 -6° | 0.27